## Geometry and vibrations of O=C(O)[C@@H]1C[C@H](Br)C(=O)O1, C5H5BrO4, computed (isolated molecules, Å, at the energy minimum)

15
C5H5BrO4
O -2.0272 1.2755 0.0257
H 2.1203 -0.2365 0.5507
Br -0.3756 -1.0943 -2.1890
C 0.1434 0.5894 0.7601
C -0.7242 1.5529 -0.0339
O -0.5879 -0.5183 1.2787
H 1.3316 -2.1342 -0.7254
C -0.3429 -1.6468 0.5592
O -0.8371 -2.6989 0.8153
C 1.2667 -0.0141 -0.0896
H 0.5317 1.1530 1.6059
O -0.2503 2.4907 -0.6176
H -2.4751 1.9506 -0.5011
H 1.5802 0.6465 -0.8910
C 0.6464 -1.3156 -0.5480

Frequencies (harmonic, cm-1): 51, 68, 79, 158, 205, 288, 341, 435, 486, 538, 578, 614, 691, 716, 748, 790, 842, 892, 985, 1008, 1046, 1110, 1163, 1192, 1196, 1240, 1249, 1320, 1348, 1372, 1424, 1489, 1817, 1866, 3074, 3108, 3160, 3174, 3764
Zero-point energy: 2.828 eV
Entropy at 298.15 K (vibrations below 60 cm^-1 counted as 60): 407.4 J/(mol K)
Rotational constants (GHz): 1.218, 0.903, 0.674